Calculated bond strengths of O=C1CC(Br)CN1 (gas phase, 298.15 K, from a machine-learned potential, ±0.019 eV)

bond,radicals formed,bond dissociation enthalpy (eV)
C-Br,O=C1C[CH]CN1 + [Br],2.941
C-H,O=C1[CH]C(Br)CN1 + [H],4.091
C-H,O=C1C[C](Br)CN1 + [H],4.196
C-H,O=C1CC(Br)[CH]N1 + [H],3.842
N-H,O=C1CC(Br)C[N]1 + [H],4.696